Calculated enthalpies of homolysis (isolated molecules, 298.15 K, ±2 kJ/mol):

**C=Cc1ccc2ccc(CO)nc2c1**

{"bond": "C-C", "radicals_formed": "[CH]=C + OCc1ccc2cc[c]cc2n1", "enthalpy_of_homolysis_kj_per_mol": 488}
{"bond": "C-C", "radicals_formed": "C=Cc1ccc2cc[c]nc2c1 + [CH2]O", "enthalpy_of_homolysis_kj_per_mol": 408}
{"bond": "C-O", "radicals_formed": "[CH2]c1ccc2ccc(C=C)cc2n1 + [OH]", "enthalpy_of_homolysis_kj_per_mol": 355}
{"bond": "C-H", "radicals_formed": "[CH]=Cc1ccc2ccc(CO)nc2c1 + [H]", "enthalpy_of_homolysis_kj_per_mol": 464}
{"bond": "C-H", "radicals_formed": "C=[C]c1ccc2ccc(CO)nc2c1 + [H]", "enthalpy_of_homolysis_kj_per_mol": 430}
{"bond": "C-H", "radicals_formed": "C=Cc1[c]cc2ccc(CO)nc2c1 + [H]", "enthalpy_of_homolysis_kj_per_mol": 471}
{"bond": "C-H", "radicals_formed": "C=Cc1c[c]c2ccc(CO)nc2c1 + [H]", "enthalpy_of_homolysis_kj_per_mol": 472}
{"bond": "C-H", "radicals_formed": "C=Cc1ccc2[c]cc(CO)nc2c1 + [H]", "enthalpy_of_homolysis_kj_per_mol": 471}
{"bond": "C-H", "radicals_formed": "C=Cc1ccc2c[c]c(CO)nc2c1 + [H]", "enthalpy_of_homolysis_kj_per_mol": 475}
{"bond": "C-H", "radicals_formed": "C=Cc1ccc2ccc([CH]O)nc2c1 + [H]", "enthalpy_of_homolysis_kj_per_mol": 330}
{"bond": "O-H", "radicals_formed": "C=Cc1ccc2ccc(C[O])nc2c1 + [H]", "enthalpy_of_homolysis_kj_per_mol": 449}
{"bond": "C-H", "radicals_formed": "C=Cc1[c]c2nc(CO)ccc2cc1 + [H]", "enthalpy_of_homolysis_kj_per_mol": 482}

**C=Cc1ccc2ccc(Cl)nc2c1**

{"bond": "C-C", "radicals_formed": "[CH]=C + Clc1ccc2cc[c]cc2n1", "enthalpy_of_homolysis_kj_per_mol": 488}
{"bond": "C-Cl", "radicals_formed": "C=Cc1ccc2cc[c]nc2c1 + [Cl]", "enthalpy_of_homolysis_kj_per_mol": 387}
{"bond": "C-H", "radicals_formed": "[CH]=Cc1ccc2ccc(Cl)nc2c1 + [H]", "enthalpy_of_homolysis_kj_per_mol": 464}
{"bond": "C-H", "radicals_formed": "C=[C]c1ccc2ccc(Cl)nc2c1 + [H]", "enthalpy_of_homolysis_kj_per_mol": 429}
{"bond": "C-H", "radicals_formed": "C=Cc1[c]cc2ccc(Cl)nc2c1 + [H]", "enthalpy_of_homolysis_kj_per_mol": 471}
{"bond": "C-H", "radicals_formed": "C=Cc1c[c]c2ccc(Cl)nc2c1 + [H]", "enthalpy_of_homolysis_kj_per_mol": 473}
{"bond": "C-H", "radicals_formed": "C=Cc1ccc2[c]cc(Cl)nc2c1 + [H]", "enthalpy_of_homolysis_kj_per_mol": 472}
{"bond": "C-H", "radicals_formed": "C=Cc1ccc2c[c]c(Cl)nc2c1 + [H]", "enthalpy_of_homolysis_kj_per_mol": 480}
{"bond": "C-H", "radicals_formed": "C=Cc1[c]c2nc(Cl)ccc2cc1 + [H]", "enthalpy_of_homolysis_kj_per_mol": 483}

**C=Cc1ccc2ccc(F)cc2n1**

{"bond": "C-C", "radicals_formed": "[CH]=C + Fc1ccc2cc[c]nc2c1", "enthalpy_of_homolysis_kj_per_mol": 467}
{"bond": "C-F", "radicals_formed": "C=Cc1ccc2cc[c]cc2n1 + [F]", "enthalpy_of_homolysis_kj_per_mol": 529}
{"bond": "C-H", "radicals_formed": "[CH]=Cc1ccc2ccc(F)cc2n1 + [H]", "enthalpy_of_homolysis_kj_per_mol": 463}
{"bond": "C-H", "radicals_formed": "C=[C]c1ccc2ccc(F)cc2n1 + [H]", "enthalpy_of_homolysis_kj_per_mol": 441}
{"bond": "C-H", "radicals_formed": "C=Cc1[c]cc2ccc(F)cc2n1 + [H]", "enthalpy_of_homolysis_kj_per_mol": 470}
{"bond": "C-H", "radicals_formed": "C=Cc1c[c]c2ccc(F)cc2n1 + [H]", "enthalpy_of_homolysis_kj_per_mol": 471}
{"bond": "C-H", "radicals_formed": "C=Cc1ccc2[c]cc(F)cc2n1 + [H]", "enthalpy_of_homolysis_kj_per_mol": 474}
{"bond": "C-H", "radicals_formed": "C=Cc1ccc2c[c]c(F)cc2n1 + [H]", "enthalpy_of_homolysis_kj_per_mol": 483}
{"bond": "C-H", "radicals_formed": "C=Cc1ccc2ccc(F)[c]c2n1 + [H]", "enthalpy_of_homolysis_kj_per_mol": 492}

**C=Cc1ccc2ccc(F)nc2c1**

{"bond": "C-C", "radicals_formed": "[CH]=C + Fc1ccc2cc[c]cc2n1", "enthalpy_of_homolysis_kj_per_mol": 488}
{"bond": "C-F", "radicals_formed": "C=Cc1ccc2cc[c]nc2c1 + [F]", "enthalpy_of_homolysis_kj_per_mol": 527}
{"bond": "C-H", "radicals_formed": "[CH]=Cc1ccc2ccc(F)nc2c1 + [H]", "enthalpy_of_homolysis_kj_per_mol": 464}
{"bond": "C-H", "radicals_formed": "C=[C]c1ccc2ccc(F)nc2c1 + [H]", "enthalpy_of_homolysis_kj_per_mol": 429}
{"bond": "C-H", "radicals_formed": "C=Cc1[c]cc2ccc(F)nc2c1 + [H]", "enthalpy_of_homolysis_kj_per_mol": 471}
{"bond": "C-H", "radicals_formed": "C=Cc1c[c]c2ccc(F)nc2c1 + [H]", "enthalpy_of_homolysis_kj_per_mol": 473}
{"bond": "C-H", "radicals_formed": "C=Cc1ccc2[c]cc(F)nc2c1 + [H]", "enthalpy_of_homolysis_kj_per_mol": 474}
{"bond": "C-H", "radicals_formed": "C=Cc1ccc2c[c]c(F)nc2c1 + [H]", "enthalpy_of_homolysis_kj_per_mol": 481}
{"bond": "C-H", "radicals_formed": "C=Cc1[c]c2nc(F)ccc2cc1 + [H]", "enthalpy_of_homolysis_kj_per_mol": 483}

**C=Cc1ccc2ccc(N(C)C)cc2n1**

{"bond": "C-C", "radicals_formed": "[CH]=C + CN(C)c1ccc2cc[c]nc2c1", "enthalpy_of_homolysis_kj_per_mol": 465}
{"bond": "C-N", "radicals_formed": "C=Cc1ccc2cc[c]cc2n1 + C[N]C", "enthalpy_of_homolysis_kj_per_mol": 400}
{"bond": "C-N", "radicals_formed": "C=Cc1ccc2ccc([N]C)cc2n1 + [CH3]", "enthalpy_of_homolysis_kj_per_mol": 292}
{"bond": "C-H", "radicals_formed": "[CH]=Cc1ccc2ccc(N(C)C)cc2n1 + [H]", "enthalpy_of_homolysis_kj_per_mol": 463}
{"bond": "C-H", "radicals_formed": "C=[C]c1ccc2ccc(N(C)C)cc2n1 + [H]", "enthalpy_of_homolysis_kj_per_mol": 442}
{"bond": "C-H", "radicals_formed": "C=Cc1[c]cc2ccc(N(C)C)cc2n1 + [H]", "enthalpy_of_homolysis_kj_per_mol": 470}
{"bond": "C-H", "radicals_formed": "C=Cc1c[c]c2ccc(N(C)C)cc2n1 + [H]", "enthalpy_of_homolysis_kj_per_mol": 470}
{"bond": "C-H", "radicals_formed": "C=Cc1ccc2[c]cc(N(C)C)cc2n1 + [H]", "enthalpy_of_homolysis_kj_per_mol": 471}
{"bond": "C-H", "radicals_formed": "C=Cc1ccc2c[c]c(N(C)C)cc2n1 + [H]", "enthalpy_of_homolysis_kj_per_mol": 465}
{"bond": "C-H", "radicals_formed": "[CH2]N(C)c1ccc2ccc(C=C)nc2c1 + [H]", "enthalpy_of_homolysis_kj_per_mol": 377}
{"bond": "C-H", "radicals_formed": "C=Cc1ccc2ccc(N(C)C)[c]c2n1 + [H]", "enthalpy_of_homolysis_kj_per_mol": 478}

**C=Cc1ccc2ccc(N(C)C)nc2c1**

{"bond": "C-C", "radicals_formed": "[CH]=C + CN(C)c1ccc2cc[c]cc2n1", "enthalpy_of_homolysis_kj_per_mol": 486}
{"bond": "C-N", "radicals_formed": "C=Cc1ccc2cc[c]nc2c1 + C[N]C", "enthalpy_of_homolysis_kj_per_mol": 401}
{"bond": "C-N", "radicals_formed": "C=Cc1ccc2ccc([N]C)nc2c1 + [CH3]", "enthalpy_of_homolysis_kj_per_mol": 311}
{"bond": "C-H", "radicals_formed": "[CH]=Cc1ccc2ccc(N(C)C)nc2c1 + [H]", "enthalpy_of_homolysis_kj_per_mol": 464}
{"bond": "C-H", "radicals_formed": "C=[C]c1ccc2ccc(N(C)C)nc2c1 + [H]", "enthalpy_of_homolysis_kj_per_mol": 430}
{"bond": "C-H", "radicals_formed": "C=Cc1[c]cc2ccc(N(C)C)nc2c1 + [H]", "enthalpy_of_homolysis_kj_per_mol": 471}
{"bond": "C-H", "radicals_formed": "C=Cc1c[c]c2ccc(N(C)C)nc2c1 + [H]", "enthalpy_of_homolysis_kj_per_mol": 471}
{"bond": "C-H", "radicals_formed": "C=Cc1ccc2[c]cc(N(C)C)nc2c1 + [H]", "enthalpy_of_homolysis_kj_per_mol": 470}
{"bond": "C-H", "radicals_formed": "C=Cc1ccc2c[c]c(N(C)C)nc2c1 + [H]", "enthalpy_of_homolysis_kj_per_mol": 463}
{"bond": "C-H", "radicals_formed": "[CH2]N(C)c1ccc2ccc(C=C)cc2n1 + [H]", "enthalpy_of_homolysis_kj_per_mol": 378}
{"bond": "C-H", "radicals_formed": "C=Cc1[c]c2nc(N(C)C)ccc2cc1 + [H]", "enthalpy_of_homolysis_kj_per_mol": 481}

**C=Cc1ccc2ccc(N)cc2n1**

{"bond": "C-C", "radicals_formed": "[CH]=C + Nc1ccc2cc[c]nc2c1", "enthalpy_of_homolysis_kj_per_mol": 464}
{"bond": "C-N", "radicals_formed": "C=Cc1ccc2cc[c]cc2n1 + [NH2]", "enthalpy_of_homolysis_kj_per_mol": 439}
{"bond": "C-H", "radicals_formed": "[CH]=Cc1ccc2ccc(N)cc2n1 + [H]", "enthalpy_of_homolysis_kj_per_mol": 463}
{"bond": "C-H", "radicals_formed": "C=[C]c1ccc2ccc(N)cc2n1 + [H]", "enthalpy_of_homolysis_kj_per_mol": 441}
{"bond": "C-H", "radicals_formed": "C=Cc1[c]cc2ccc(N)cc2n1 + [H]", "enthalpy_of_homolysis_kj_per_mol": 470}
{"bond": "C-H", "radicals_formed": "C=Cc1c[c]c2ccc(N)cc2n1 + [H]", "enthalpy_of_homolysis_kj_per_mol": 469}
{"bond": "C-H", "radicals_formed": "C=Cc1ccc2[c]cc(N)cc2n1 + [H]", "enthalpy_of_homolysis_kj_per_mol": 472}
{"bond": "C-H", "radicals_formed": "C=Cc1ccc2c[c]c(N)cc2n1 + [H]", "enthalpy_of_homolysis_kj_per_mol": 474}
{"bond": "N-H", "radicals_formed": "C=Cc1ccc2ccc([NH])cc2n1 + [H]", "enthalpy_of_homolysis_kj_per_mol": 380}
{"bond": "C-H", "radicals_formed": "C=Cc1ccc2ccc(N)[c]c2n1 + [H]", "enthalpy_of_homolysis_kj_per_mol": 484}

**C=Cc1ccc2ccc(N)nc2c1**

{"bond": "C-C", "radicals_formed": "[CH]=C + Nc1ccc2cc[c]cc2n1", "enthalpy_of_homolysis_kj_per_mol": 486}
{"bond": "C-N", "radicals_formed": "C=Cc1ccc2cc[c]nc2c1 + [NH2]", "enthalpy_of_homolysis_kj_per_mol": 440}
{"bond": "C-H", "radicals_formed": "[CH]=Cc1ccc2ccc(N)nc2c1 + [H]", "enthalpy_of_homolysis_kj_per_mol": 468}
{"bond": "C-H", "radicals_formed": "C=[C]c1ccc2ccc(N)nc2c1 + [H]", "enthalpy_of_homolysis_kj_per_mol": 430}
{"bond": "C-H", "radicals_formed": "C=Cc1[c]cc2ccc(N)nc2c1 + [H]", "enthalpy_of_homolysis_kj_per_mol": 471}
{"bond": "C-H", "radicals_formed": "C=Cc1c[c]c2ccc(N)nc2c1 + [H]", "enthalpy_of_homolysis_kj_per_mol": 471}
{"bond": "C-H", "radicals_formed": "C=Cc1ccc2[c]cc(N)nc2c1 + [H]", "enthalpy_of_homolysis_kj_per_mol": 471}
{"bond": "C-H", "radicals_formed": "C=Cc1ccc2c[c]c(N)nc2c1 + [H]", "enthalpy_of_homolysis_kj_per_mol": 472}
{"bond": "N-H", "radicals_formed": "C=Cc1ccc2ccc([NH])nc2c1 + [H]", "enthalpy_of_homolysis_kj_per_mol": 400}
{"bond": "C-H", "radicals_formed": "C=Cc1[c]c2nc(N)ccc2cc1 + [H]", "enthalpy_of_homolysis_kj_per_mol": 481}